Computed bond strengths of N#CC(N)Cc1ccc(N)cc1 (isolated molecules, 298.15 K, from a machine-learned potential, ±0.02 eV)

{"bond": "C-H", "radicals_formed": "N#CC(N)Cc1c[c]c(N)cc1 + hydrogen atom ([H])", "bond_dissociation_enthalpy_ev": 4.915}
{"bond": "C-C", "radicals_formed": "[C]#N + N[CH]Cc1ccc(N)cc1", "bond_dissociation_enthalpy_ev": 4.906}
{"bond": "C-H", "radicals_formed": "N#CC(N)Cc1[c]cc(N)cc1 + hydrogen atom ([H])", "bond_dissociation_enthalpy_ev": 4.900}
{"bond": "C-C", "radicals_formed": "[CH2]C(N)C#N + Nc1cc[c]cc1", "bond_dissociation_enthalpy_ev": 4.619}
{"bond": "C-N", "radicals_formed": "N#CC(N)Cc1cc[c]cc1 + amino radical ([NH2])", "bond_dissociation_enthalpy_ev": 4.531}
{"bond": "N-H", "radicals_formed": "N#CC([NH])Cc1ccc(N)cc1 + hydrogen atom ([H])", "bond_dissociation_enthalpy_ev": 4.483}
{"bond": "N-H", "radicals_formed": "N#CC(N)Cc1ccc([NH])cc1 + hydrogen atom ([H])", "bond_dissociation_enthalpy_ev": 3.950}
{"bond": "C-H", "radicals_formed": "N#CC(N)[CH]c1ccc(N)cc1 + hydrogen atom ([H])", "bond_dissociation_enthalpy_ev": 3.945}
{"bond": "C-H", "radicals_formed": "N#C[C](N)Cc1ccc(N)cc1 + hydrogen atom ([H])", "bond_dissociation_enthalpy_ev": 3.603}
{"bond": "C-N", "radicals_formed": "N#C[CH]Cc1ccc(N)cc1 + amino radical ([NH2])", "bond_dissociation_enthalpy_ev": 3.443}
{"bond": "C-C", "radicals_formed": "N#C[CH]N + [CH2]c1ccc(N)cc1", "bond_dissociation_enthalpy_ev": 2.718}